Bond dissociation enthalpies, computed (isolated molecules, 298.15 K, ±0.5 kcal/mol)

c1ccc(C2CCC2c2ccccc2)cc1

bond,radicals formed,bond dissociation enthalpy (kcal/mol)
C-H,c1ccc([C]2CCC2c2ccccc2)cc1 + hydrogen atom ([H]),86.6
C-H,[CH]1CC(c2ccccc2)C1c1ccccc1 + hydrogen atom ([H]),100.5
C-C,phenyl radical ([c]1ccccc1) + [CH]1CCC1c1ccccc1,104.9
C-H,[c]1ccccc1C1CCC1c1ccccc1 + hydrogen atom ([H]),112.0
C-H,[c]1cccc(C2CCC2c2ccccc2)c1 + hydrogen atom ([H]),112.3
C-H,[c]1ccc(C2CCC2c2ccccc2)cc1 + hydrogen atom ([H]),112.8

phenoxycyclobutane (c1ccc(OC2CCC2)cc1)

bond,radicals formed,bond dissociation enthalpy (kcal/mol)
C-O,phenoxy radical ([O]c1ccccc1) + [CH]1CCC1,70.8
C-H,c1ccc(O[C]2CCC2)cc1 + hydrogen atom ([H]),96.9
C-H,[CH]1CC(Oc2ccccc2)C1 + hydrogen atom ([H]),100.5
C-O,phenyl radical ([c]1ccccc1) + [O]C1CCC1,100.6
C-H,[CH]1CCC1Oc1ccccc1 + hydrogen atom ([H]),101.4
C-H,[c]1cccc(OC2CCC2)c1 + hydrogen atom ([H]),112.3
C-H,[c]1ccccc1OC1CCC1 + hydrogen atom ([H]),112.6
C-H,[c]1ccc(OC2CCC2)cc1 + hydrogen atom ([H]),113.6

2-cyclobutylfuran (c1coc(C2CCC2)c1)

bond,radicals formed,bond dissociation enthalpy (kcal/mol)
C-H,c1coc([C]2CCC2)c1 + hydrogen atom ([H]),85.8
C-H,[CH]1CC(c2ccco2)C1 + hydrogen atom ([H]),100.4
C-H,[CH]1CCC1c1ccco1 + hydrogen atom ([H]),101.2
C-C,[c]1ccco1 + [CH]1CCC1,113.6
C-H,[c]1ccc(C2CCC2)o1 + hydrogen atom ([H]),119.6
C-H,[c]1coc(C2CCC2)c1 + hydrogen atom ([H]),119.7
C-H,[c]1ccoc1C1CCC1 + hydrogen atom ([H]),119.8